Proton affinities, calculated (isolated molecules, 298.15 K, from a machine-learned potential, ±0.5 kcal/mol)

OB(O)C1CCC(O)C1

ion formed: atom; proton affinity (kcal/mol)
OB(O)C1CCC([OH2+])C1: O; 202.6
OB([OH2+])C1CCC(O)C1: O; 181.8

C[Si](C)(C)C1CN1F

C[Si](C)(C)C1C[NH+]1F: N; 204.7

CSC(=C=O)Cc1ccc(C)cc1

C[SH+]C(=C=O)Cc1ccc(C)cc1: S; 198.6

CC(=O)NC1CCc2ccncc2C1OC(F)(F)F

CC(=O)NC1CCc2cc[nH+]cc2C1OC(F)(F)F: N; 227.8
CC(=[OH+])NC1CCc2ccncc2C1OC(F)(F)F: O; 212.2

NC(=O)NCF

NC(=[OH+])NCF: O; 206.2

N#CCC=Cc1cccc([N+](=O)[O-])c1

[NH+]#CCC=Cc1cccc([N+](=O)[O-])c1: N; 187.3

C=CC(C=O)CC(C=C)N(C)C

C=CC(C=O)CC(C=C)[NH+](C)C: N; 235.6

O=[N+]([O-])c1ccc(CN=CC(F)F)cc1

O=[N+]([O-])c1ccc(C[NH+]=CC(F)F)cc1: N; 206.7

C#Cc1nc(CO)c[nH]1

C#Cc1[nH]cc(CO)[nH+]1: N; 228.9